Bond dissociation enthalpies of CP(CC(F)F)c1ccc(NC(=O)c2nnc3nn[nH]c3n2)cc1 (computed, gas phase, 298.15 K, machine-learned potential, ±3 kJ/mol)

bond,radicals formed,bond dissociation enthalpy (kJ/mol)
C-F,CP(C[CH]F)c1ccc(NC(=O)c2nnc3nn[nH]c3n2)cc1 + fluorine atom ([F]),503
C-N,CP(CC(F)F)c1cc[c]cc1 + [NH]C(=O)c1nnc2nn[nH]c2n1,487
C-H,CP(CC(F)F)c1c[c]c(NC(=O)c2nnc3nn[nH]c3n2)cc1 + hydrogen atom ([H]),475
C-H,CP(CC(F)F)c1[c]cc(NC(=O)c2nnc3nn[nH]c3n2)cc1 + hydrogen atom ([H]),468
N-H,CP(CC(F)F)c1ccc(NC(=O)c2nnc3c(n2)[N]N=N3)cc1 + hydrogen atom ([H]),451
N-H,CP(CC(F)F)c1ccc([N]C(=O)c2nnc3nn[nH]c3n2)cc1 + hydrogen atom ([H]),423
C-H,CP(C[C](F)F)c1ccc(NC(=O)c2nnc3nn[nH]c3n2)cc1 + hydrogen atom ([H]),422
C-C,CP(CC(F)F)c1ccc(N[C]=O)cc1 + [c]1nnc2nn[nH]c2n1,421
C-H,[CH2]P(CC(F)F)c1ccc(NC(=O)c2nnc3nn[nH]c3n2)cc1 + hydrogen atom ([H]),409
C-H,CP([CH]C(F)F)c1ccc(NC(=O)c2nnc3nn[nH]c3n2)cc1 + hydrogen atom ([H]),403
C-N,CP(CC(F)F)c1ccc([NH])cc1 + O=[C]c1nnc2nn[nH]c2n1,377
C-C,[CH2]P(C)c1ccc(NC(=O)c2nnc3nn[nH]c3n2)cc1 + F[CH]F,377
C-P,C[P]CC(F)F + O=C(Nc1cc[c]cc1)c1nnc2nn[nH]c2n1,365
C-P,methyl radical ([CH3]) + O=C(Nc1ccc([P]CC(F)F)cc1)c1nnc2nn[nH]c2n1,298
C-P,C[P]c1ccc(NC(=O)c2nnc3nn[nH]c3n2)cc1 + [CH2]C(F)F,296